## Conformers, computed (isolated molecules, atoms numbered as in the SMILES, hydrogens last, ±0.4 kJ/mol)

### C=C(C)C[C@@H](O)c1ccccc1

| conformer | shape | ΔE (kJ/mol) |
| --- | --- | --- |
| 1 | C1-C2-C4-C5 -100°; C2-C4-C5-O6 60°; C4-C5-O6-H21 -41°; C4-C5-C7-C8 -90° | 0.00 |
| 2 | C1-C2-C4-C5 92°; C2-C4-C5-O6 -60°; C4-C5-O6-H21 43°; C4-C5-C7-C8 -115° | 2.91 |
| 3 | C1-C2-C4-C5 110°; C2-C4-C5-O6 176°; C4-C5-O6-H21 173°; C4-C5-C7-C8 -72° | 4.59 |
| 4 | C1-C2-C4-C5 17°; C2-C4-C5-O6 62°; C4-C5-O6-H21 -47°; C4-C5-C7-C8 88° | 5.00 |
| 5 | C1-C2-C4-C5 94°; C2-C4-C5-O6 64°; C4-C5-O6-H21 178°; C4-C5-C7-C8 -82° | 6.08 |

### C=C[C@@H](O)CC

| conformer | shape | ΔE (kJ/mol) |
| --- | --- | --- |
| 1 | C1-C2-C3-O4 120°; C2-C3-O4-H11 -53°; C2-C3-C5-C6 179° | 0.00 |
| 2 | C1-C2-C3-O4 120°; C2-C3-O4-H11 -53°; C2-C3-C5-C6 65° | 0.02 |
| 3 | C1-C2-C3-O4 -8°; C2-C3-O4-H11 -57°; C2-C3-C5-C6 -64° | 2.63 |
| 4 | C1-C2-C3-O4 4°; C2-C3-O4-H11 61°; C2-C3-C5-C6 175° | 2.93 |
| 5 | C1-C2-C3-O4 122°; C2-C3-O4-H11 -52°; C2-C3-C5-C6 -59° | 3.22 |

### C=C[C@@H](O)Cc1ccncc1

| conformer | shape | ΔE (kJ/mol) |
| --- | --- | --- |
| 1 | C1-C2-C3-O4 -2°; C2-C3-O4-H16 -178°; C2-C3-C5-C6 177°; C3-C5-C6-C7 94° | 0.00 |
| 2 | C1-C2-C3-O4 124°; C2-C3-O4-H16 -50°; C2-C3-C5-C6 69°; C3-C5-C6-C7 84° | 0.46 |
| 3 | C1-C2-C3-O4 4°; C2-C3-O4-H16 63°; C2-C3-C5-C6 -67°; C3-C5-C6-C7 90° | 0.79 |
| 4 | C1-C2-C3-O4 120°; C2-C3-O4-H16 -48°; C2-C3-C5-C6 -53°; C3-C5-C6-C7 -75° | 0.95 |
| 5 | C1-C2-C3-O4 121°; C2-C3-O4-H16 -57°; C2-C3-C5-C6 174°; C3-C5-C6-C7 83° | 1.02 |

### C=CC[C@@H](O)CC1CCC1

| conformer | shape | ΔE (kJ/mol) |
| --- | --- | --- |
| 1 | C1-C2-C3-C4 -107°; C2-C3-C4-O5 64°; C3-C4-O5-H17 -46°; C3-C4-C6-C7 -59°; C4-C6-C7-C8 -175° | 0.00 |
| 2 | C1-C2-C3-C4 16°; C2-C3-C4-O5 63°; C3-C4-O5-H17 -48°; C3-C4-C6-C7 177°; C4-C6-C7-C8 -67° | 1.43 |
| 3 | C1-C2-C3-C4 119°; C2-C3-C4-O5 167°; C3-C4-O5-H17 175°; C3-C4-C6-C7 175°; C4-C6-C7-C8 178° | 3.07 |
| 4 | C1-C2-C3-C4 123°; C2-C3-C4-O5 59°; C3-C4-O5-H17 67°; C3-C4-C6-C7 174°; C4-C6-C7-C8 -68° | 4.32 |
| 5 | C1-C2-C3-C4 13°; C2-C3-C4-O5 66°; C3-C4-O5-H17 -47°; C3-C4-C6-C7 74°; C4-C6-C7-C8 67° | 4.38 |

### C=CC[C@@H](O)CC=O

| conformer | shape | ΔE (kJ/mol) |
| --- | --- | --- |
| 1 | C1-C2-C3-C4 119°; C2-C3-C4-O5 172°; C3-C4-O5-H15 -174°; C3-C4-C6-C7 180°; C4-C6-C7-O8 5°; hydrogen bond O5-H···O8 2.14 Å | 0.00 |
| 2 | C1-C2-C3-C4 121°; C2-C3-C4-O5 173°; C3-C4-O5-H15 66°; C3-C4-C6-C7 -67°; C4-C6-C7-O8 -10°; hydrogen bond O5-H···O8 2.11 Å | 4.21 |
| 3 | C1-C2-C3-C4 -5°; C2-C3-C4-O5 70°; C3-C4-O5-H15 -175°; C3-C4-C6-C7 -180°; C4-C6-C7-O8 4°; hydrogen bond O5-H···O8 2.12 Å | 7.11 |
| 4 | C1-C2-C3-C4 -107°; C2-C3-C4-O5 176°; C3-C4-O5-H15 65°; C3-C4-C6-C7 -66°; C4-C6-C7-O8 -10°; hydrogen bond O5-H···O8 2.14 Å | 7.87 |
| 5 | C1-C2-C3-C4 -122°; C2-C3-C4-O5 -63°; C3-C4-O5-H15 -61°; C3-C4-C6-C7 67°; C4-C6-C7-O8 3° | 10.49 |